Calculated positions (Å), relaxed molecules. Atoms in the order of the SMILES, hydrogens last

17
C6H9NO
C -2.292 -2.615 0.713
C -1.215 -2.100 0.880
C 0.094 -1.464 1.056
C 0.701 -1.033 -0.250
C 0.862 0.231 -0.645
O 1.466 0.502 -1.835
C 0.466 1.472 0.113
N -0.001 2.475 -0.849
H -3.240 -3.069 0.569
H 0.760 -2.175 1.550
H -0.011 -0.625 1.743
H 1.027 -1.814 -0.923
H 1.240 1.424 -2.031
H 1.353 1.881 0.601
H -0.264 1.235 0.885
H -0.950 2.278 -1.137
H 0.006 3.398 -0.440

Bonds of each atom but hydrogen, with their lengths:
C1: C2 1.205, H9 1.061
C2: C1 1.205, C3 1.466
C3: C2 1.466, C4 1.503, H10 1.092, H11 1.089
C4: C3 1.503, C5 1.334, H12 1.081
C5: C4 1.334, O6 1.362, C7 1.507
O6: C5 1.362, H13 0.969
C7: C5 1.507, N8 1.466, H14 1.092, H15 1.089
N8: C7 1.466, H16 1.011, H17 1.010

Double bond: C4=C5
Triple bond: C1#C2

SMILES: C#CC/C=C(/O)CN


19
C5H11BO2
C -1.696 -0.963 -1.805
C -1.516 0.465 -1.310
C -0.573 0.524 -0.109
B 0.917 0.177 -0.383
C 1.943 -0.187 0.757
C 1.377 -0.114 2.133
O 0.813 -1.005 2.715
O 1.512 1.121 2.671
H -0.738 -1.391 -2.105
H -2.364 -1.010 -2.664
H -2.109 -1.595 -1.018
H -2.488 0.885 -1.049
H -1.114 1.082 -2.116
H -0.520 1.553 0.285
H -0.969 -0.063 0.726
H 1.355 0.208 -1.496
H 2.827 0.446 0.665
H 2.259 -1.216 0.565
H 1.083 1.082 3.535

Bonds of each atom but hydrogen, with their lengths:
C1: C2 1.522, H9 1.091, H10 1.089, H11 1.091
C2: C1 1.522, C3 1.528, H12 1.091, H13 1.092
C3: C2 1.528, B4 1.554, H14 1.103, H15 1.095
B4: C3 1.554, C5 1.576, H16 1.196
C5: B4 1.576, C6 1.490, H17 1.091, H18 1.093
C6: C5 1.490, O7 1.204, O8 1.354
O7: C6 1.204
O8: C6 1.354, H19 0.965

Double bond: C6=O7

SMILES: CCCBCC(=O)O